## Vibrations (calculated, isolated molecules, harmonic)

### N=CF, CH2FN

Frequencies (harmonic, cm-1): 630, 854, 1014, 1025, 1253, 1390, 1728, 3156, 3539
Zero-point energy: 87 kJ/mol
Entropy at 298.15 K (vibrations below 60 cm^-1 counted as 60): 248.4 J/(mol K)
Rotational constants (GHz): 82.582, 11.324, 9.959

### N=CO, CH3NO

Frequencies (harmonic, cm-1): 590, 618, 836, 1047, 1078, 1197, 1381, 1401, 1717, 3147, 3542, 3764
Zero-point energy: 122 kJ/mol
Entropy at 298.15 K (vibrations below 60 cm^-1 counted as 60): 250.5 J/(mol K)
Rotational constants (GHz): 71.184, 11.579, 9.959

### N=Cc1ccc(F)cc1, C7H6FN

Frequencies (harmonic, cm-1): 87, 170, 208, 333, 391, 424, 425, 504, 589, 645, 700, 761, 804, 835, 857, 878, 965, 995, 1032, 1096, 1109, 1167, 1188, 1247, 1269, 1320, 1341, 1424, 1446, 1551, 1636, 1656, 1681, 3046, 3182, 3207, 3220, 3221, 3487
Zero-point energy: 300 kJ/mol
Entropy at 298.15 K (vibrations below 60 cm^-1 counted as 60): 354.5 J/(mol K)
Rotational constants (GHz): 5.121, 0.986, 0.827

### Br/C=N/CC1CCC1, C6H10BrN

Frequencies (harmonic, cm-1): 49, 59, 139, 145, 240, 262, 285, 427, 477, 631, 752, 785, 800, 897, 908, 927, 939, 972, 984, 1020, 1089, 1135, 1173, 1206, 1229, 1258, 1261, 1272, 1279, 1296, 1302, 1358, 1400, 1483, 1490, 1498, 1519, 1680, 2981, 3049, 3054, 3063, 3070, 3073, 3090, 3116, 3126, 3138
Zero-point energy: 397 kJ/mol
Entropy at 298.15 K (vibrations below 60 cm^-1 counted as 60): 397.8 J/(mol K)
Rotational constants (GHz): 5.760, 0.404, 0.389

### Br/C=N\CC1CCC1, C6H10BrN

Frequencies (harmonic, cm-1): 34, 59, 133, 152, 236, 335, 395, 454, 489, 640, 672, 770, 794, 852, 904, 920, 940, 975, 982, 995, 1083, 1132, 1177, 1205, 1235, 1261, 1263, 1274, 1280, 1285, 1304, 1347, 1401, 1484, 1491, 1502, 1520, 1718, 3026, 3054, 3059, 3068, 3071, 3089, 3117, 3122, 3136, 3199
Zero-point energy: 399 kJ/mol
Entropy at 298.15 K (vibrations below 60 cm^-1 counted as 60): 393.3 J/(mol K)
Rotational constants (GHz): 2.897, 0.639, 0.581

### BrC/N=C\[C@@H]1CO1, C4H6BrNO

Frequencies (harmonic, cm-1): 43, 90, 164, 225, 286, 378, 510, 581, 676, 859, 873, 903, 947, 966, 1013, 1082, 1156, 1160, 1189, 1209, 1277, 1283, 1350, 1434, 1511, 1527, 1710, 3081, 3116, 3122, 3175, 3184, 3217
Zero-point energy: 259 kJ/mol
Entropy at 298.15 K (vibrations below 60 cm^-1 counted as 60): 368.4 J/(mol K)
Rotational constants (GHz): 3.517, 0.946, 0.796